**Computed bond strengths of OC1C2CC12 (isolated molecules, 298.15 K, some bonds left out, from a machine-learned potential, ±1.7 kJ/mol)**

bond	radicals formed	bond dissociation enthalpy (kJ/mol)
C-O	hydroxyl radical ([OH]) + [CH]1C2CC12	407.0
C-H	O[C]1C2CC12 + hydrogen atom ([H])	417.5
C-H	OC1[C]2CC21 + hydrogen atom ([H])	467.6
C-H	OC1C2[CH]C12 + hydrogen atom ([H])	424.7